# Conformers of CC#C[C@@](N)(C#N)Cc1ccccc1, computed (gas phase, atoms numbered as in the SMILES, hydrogens last, ±0.004 eV)

conformer: shape | relative energy (eV)
1: C3-C4-N5-H18 57°; C3-C4-C8-C9 177°; C4-C8-C9-C10 86° | 0.000
2: C3-C4-N5-H18 54°; C3-C4-C8-C9 -60°; C4-C8-C9-C10 91° | 0.041
3: C3-C4-N5-H18 -56°; C3-C4-C8-C9 -54°; C4-C8-C9-C10 96° | 0.066
4: C3-C4-N5-H18 49°; C3-C4-C8-C9 53°; C4-C8-C9-C10 85° | 0.086
5: C3-C4-N5-H18 -170°; C3-C4-C8-C9 176°; C4-C8-C9-C10 84° | 0.094